A relaxed molecule, computed positions (pm). Atoms in the order of the SMILES, hydrogens last

**CC(=O)CC(=O)Cc1ccc(C)cc1**

C1: at (-72.5, -299.8, 2.1)
C2: at (-149.4, -198.6, 82.3)
O3: at (-265.3, -171.8, 59.1)
C4: at (-73.5, -131.7, 195.2)
C5: at (-135.5, -1.6, 242.1)
O6: at (-161.9, 16.1, 358.9)
C7: at (-160.8, 106.1, 137.9)
C8: at (-53.4, 113.8, 32.8)
C9: at (-73.7, 65.1, -96.1)
C10: at (28.8, 68.3, -190.3)
C11: at (154.2, 119.9, -158.4)
C12: at (263.9, 126.2, -260.9)
C13: at (174.0, 168.9, -29.2)
C14: at (72.0, 166.2, 64.8)
H15: at (-18.6, -368.1, 67.7)
H16: at (-139.6, -354.8, -63.1)
H17: at (1.8, -246.7, -57.8)
H18: at (-69.9, -200.4, 279.8)
H19: at (29.3, -113.4, 163.0)
H20: at (-256.8, 82.4, 91.8)
H21: at (-171.3, 200.2, 191.8)
H22: at (-170.1, 24.1, -122.9)
H23: at (10.8, 30.1, -290.0)
H24: at (361.7, 115.0, -214.4)
H25: at (262.8, 222.2, -312.8)
H26: at (252.4, 48.0, -335.6)
H27: at (270.6, 209.7, -2.2)
H28: at (89.7, 204.7, 164.4)